Calculated conformers (isolated molecules, atoms numbered as in the SMILES, hydrogens last, machine-learned potential, ±0.1 kcal/mol)

**c1ccc(NCc2snnc2/N=N/[C@@]23CCCC[C@@H]2CC3)cc1**

{"conformer": "1", "shape": "C3-C4-N5-C6 156°; C4-N5-C6-C7 -164°; N5-C6-C7-S8 -101°; N10-C11-N12-N13 146°; N12-N13-C14-C15 125°", "energy_above_the_lowest_kcal_per_mol": 0.00}
{"conformer": "2", "shape": "C3-C4-N5-C6 24°; C4-N5-C6-C7 58°; N5-C6-C7-S8 -141°; N10-C11-N12-N13 21°; N12-N13-C14-C15 124°", "energy_above_the_lowest_kcal_per_mol": 0.24}
{"conformer": "3", "shape": "C3-C4-N5-C6 166°; C4-N5-C6-C7 82°; N5-C6-C7-S8 33°; N10-C11-N12-N13 15°; N12-N13-C14-C15 118°", "energy_above_the_lowest_kcal_per_mol": 0.89}
{"conformer": "4", "shape": "C3-C4-N5-C6 21°; C4-N5-C6-C7 166°; N5-C6-C7-S8 99°; N10-C11-N12-N13 -149°; N12-N13-C14-C15 113°", "energy_above_the_lowest_kcal_per_mol": 1.15}
{"conformer": "5", "shape": "C3-C4-N5-C6 -164°; C4-N5-C6-C7 -82°; N5-C6-C7-S8 -30°; N10-C11-N12-N13 -9°; N12-N13-C14-C15 -7°; N13 on C14 axial; C21 on C14 axial; C20 on C19 axial", "energy_above_the_lowest_kcal_per_mol": 1.45}

**NCCS(=O)(=O)NCCc1ccccc1**

{"conformer": "1", "shape": "H16-N1-C2-C3 177°; N1-C2-C3-S4 77°; C2-C3-S4-O5 -176°; C3-S4-N7-C8 98°; S4-N7-C8-C9 81°; hydrogen bond N1-H···O6 2.24 Å", "energy_above_the_lowest_kcal_per_mol": 0.00}
{"conformer": "2", "shape": "H16-N1-C2-C3 177°; N1-C2-C3-S4 78°; C2-C3-S4-O5 -47°; C3-S4-N7-C8 -124°; S4-N7-C8-C9 -77°; hydrogen bond N1-H···O5 2.24 Å", "energy_above_the_lowest_kcal_per_mol": 0.17}
{"conformer": "3", "shape": "H16-N1-C2-C3 173°; N1-C2-C3-S4 80°; C2-C3-S4-O5 -179°; C3-S4-N7-C8 -84°; S4-N7-C8-C9 177°", "energy_above_the_lowest_kcal_per_mol": 1.06}
{"conformer": "4", "shape": "H16-N1-C2-C3 73°; N1-C2-C3-S4 -179°; C2-C3-S4-O5 -46°; C3-S4-N7-C8 107°; S4-N7-C8-C9 79°", "energy_above_the_lowest_kcal_per_mol": 1.37}
{"conformer": "5", "shape": "H16-N1-C2-C3 -55°; N1-C2-C3-S4 75°; C2-C3-S4-O5 -60°; C3-S4-N7-C8 97°; S4-N7-C8-C9 -176°", "energy_above_the_lowest_kcal_per_mol": 1.84}

**C=CCCC[C@@H](Cl)C(N)=O**

{"conformer": "1", "shape": "C1-C2-C3-C4 122°; C2-C3-C4-C5 -65°; C3-C4-C5-C6 -179°; C4-C5-C6-Cl7 -66°; C5-C6-C8-N9 -121°", "energy_above_the_lowest_kcal_per_mol": 0.00}
{"conformer": "2", "shape": "C1-C2-C3-C4 122°; C2-C3-C4-C5 -55°; C3-C4-C5-C6 -58°; C4-C5-C6-Cl7 179°; C5-C6-C8-N9 -86°", "energy_above_the_lowest_kcal_per_mol": 0.20}
{"conformer": "3", "shape": "C1-C2-C3-C4 -121°; C2-C3-C4-C5 58°; C3-C4-C5-C6 56°; C4-C5-C6-Cl7 57°; C5-C6-C8-N9 -108°", "energy_above_the_lowest_kcal_per_mol": 0.23}
{"conformer": "4", "shape": "C1-C2-C3-C4 120°; C2-C3-C4-C5 -65°; C3-C4-C5-C6 -179°; C4-C5-C6-Cl7 175°; C5-C6-C8-N9 -84°", "energy_above_the_lowest_kcal_per_mol": 0.76}
{"conformer": "5", "shape": "C1-C2-C3-C4 116°; C2-C3-C4-C5 -176°; C3-C4-C5-C6 -62°; C4-C5-C6-Cl7 -180°; C5-C6-C8-N9 -86°", "energy_above_the_lowest_kcal_per_mol": 0.83}

**Cc1ccc(N2C[C@@H]2[C@@H]2CO2)cc1**

{"conformer": "1", "shape": "C4-C5-N6-C7 56°; C7-C8-C9-C10 174°", "energy_above_the_lowest_kcal_per_mol": 0.00}
{"conformer": "2", "shape": "C4-C5-N6-C7 -128°; C7-C8-C9-C10 173°", "energy_above_the_lowest_kcal_per_mol": 0.01}
{"conformer": "3", "shape": "C4-C5-N6-C7 -44°; C7-C8-C9-C10 60°", "energy_above_the_lowest_kcal_per_mol": 1.90}
{"conformer": "4", "shape": "C4-C5-N6-C7 150°; C7-C8-C9-C10 176°", "energy_above_the_lowest_kcal_per_mol": 2.85}

**Cc1ccc(N2C[C@@H]2[C@H]2CO2)cc1**

{"conformer": "1", "shape": "C4-C5-N6-C7 -129°; C7-C8-C9-C10 122°", "energy_above_the_lowest_kcal_per_mol": 0.00}
{"conformer": "2", "shape": "C4-C5-N6-C7 -47°; C7-C8-C9-C10 125°", "energy_above_the_lowest_kcal_per_mol": 1.08}
{"conformer": "3", "shape": "C4-C5-N6-C7 -48°; C7-C8-C9-C10 125°", "energy_above_the_lowest_kcal_per_mol": 1.09}
{"conformer": "4", "shape": "C4-C5-N6-C7 59°; C7-C8-C9-C10 13°", "energy_above_the_lowest_kcal_per_mol": 1.66}
{"conformer": "5", "shape": "C4-C5-N6-C7 139°; C7-C8-C9-C10 -6°", "energy_above_the_lowest_kcal_per_mol": 3.17}

**COc1ncnnc1/N=C/[C@@H]1CC[C@H]1C#Cc1cc[nH]c1**

{"conformer": "1", "shape": "C1-O2-C3-N4 -1°; N7-C8-N9-C10 -46°; N9-C10-C11-C12 -6°", "energy_above_the_lowest_kcal_per_mol": 0.00}
{"conformer": "2", "shape": "C1-O2-C3-N4 1°; N7-C8-N9-C10 43°; N9-C10-C11-C12 0°", "energy_above_the_lowest_kcal_per_mol": 0.06}
{"conformer": "3", "shape": "C1-O2-C3-N4 1°; N7-C8-N9-C10 45°; N9-C10-C11-C12 3°", "energy_above_the_lowest_kcal_per_mol": 0.06}
{"conformer": "4", "shape": "C1-O2-C3-N4 1°; N7-C8-N9-C10 44°; N9-C10-C11-C12 -1°", "energy_above_the_lowest_kcal_per_mol": 0.13}
{"conformer": "5", "shape": "C1-O2-C3-N4 1°; N7-C8-N9-C10 42°; N9-C10-C11-C12 92°", "energy_above_the_lowest_kcal_per_mol": 0.36}